## Computed geometry (gas phase, Å, at the energy minimum)

### O=C(NC1CCCC1)N[C@@]12CCCC[C@@H]1C[C@@H]1OCC[C@@H]1C2, C18H30N2O2

Rotational constants (GHz): 0.433, 0.163, 0.133

52
C18H30N2O2
H 0.103 5.570 -0.321
H 2.766 -1.980 4.860
H -1.632 3.740 -0.416
N -0.420 -0.600 -0.033
O 1.707 -1.434 -0.185
C 0.239 2.643 -0.329
C -0.374 0.305 -1.188
C -0.923 3.284 -1.122
H -3.332 -1.335 -3.331
H -3.792 0.618 -1.852
C 1.306 3.757 -0.317
H -2.643 2.675 -2.273
H 1.598 -0.946 4.061
H -1.133 -0.409 0.649
C -2.517 -0.672 -3.040
C 0.721 1.383 -1.032
H -2.394 0.056 -3.847
C -1.219 -1.447 -2.857
C -1.767 0.977 -1.244
H -0.265 -4.184 2.924
C -1.656 2.295 -2.010
H 2.931 -1.521 2.142
H 0.848 -1.017 -2.347
C 0.639 -1.357 0.399
H -0.086 -2.435 4.565
H -2.030 1.253 -0.213
N 0.394 -2.034 1.579
H 1.581 0.947 -0.524
H 1.622 4.027 0.689
C 0.851 -2.964 4.394
H 3.346 -3.092 2.823
C 2.545 -2.357 2.718
C 1.366 -3.031 2.020
C 1.992 -1.960 4.095
H -0.951 -1.975 -3.773
O -0.328 4.311 -1.900
H 1.048 -3.556 5.286
C -2.871 0.042 -1.742
C -0.098 -0.494 -2.473
H 1.687 -3.635 1.170
H 2.187 3.434 -0.871
H -0.085 2.405 0.685
H 1.358 -4.756 3.272
C 0.753 -3.858 3.144
C 0.620 4.919 -1.036
H 0.036 0.226 -3.285
H -0.570 -2.265 1.754
H -3.066 -0.718 -0.980
H 1.288 5.524 -1.644
H 1.066 1.674 -2.027
H -1.099 2.168 -2.939
H -1.351 -2.203 -2.078

### O=C(NC1CCCC1)N[C@@]12CCCC[C@H]1C[C@@H]1OCC[C@@H]1C2, C18H30N2O2

Rotational constants (GHz): 0.437, 0.166, 0.136

52
C18H30N2O2
C 3.654 0.187 1.802
C -1.932 0.294 -3.522
C 3.297 -0.738 0.643
H 1.742 -2.152 0.099
C -2.233 0.241 -5.022
C -1.606 -0.491 1.976
H -2.746 -2.303 2.455
H -0.102 2.042 1.904
C 0.177 -0.254 -1.177
H 2.151 -2.131 1.812
O -1.165 -0.074 4.227
H -2.300 1.230 -3.089
H 1.000 1.153 0.005
N 0.185 0.673 -2.202
C -0.045 1.286 -4.584
H -3.611 -0.789 2.734
H -0.036 -0.689 -3.717
H -0.212 2.305 -4.221
H -2.855 -1.017 4.957
H -2.358 -0.533 -2.958
C -2.636 -1.273 2.791
C 0.830 -0.560 1.215
H -3.187 0.705 -5.267
C 2.008 -1.499 0.930
H -0.574 0.296 -6.442
O -0.102 -1.427 -1.363
N 0.517 0.272 0.045
C 0.055 1.330 2.718
H -0.113 -1.940 2.520
H 2.741 1.743 2.998
C -0.405 0.308 -3.473
H -2.289 -0.796 -5.351
H -2.069 1.337 3.018
H -1.350 1.851 -6.242
H 1.364 -0.269 3.236
C -2.072 -1.180 4.215
H 0.997 1.213 -4.890
H 0.064 1.636 -1.933
C -0.401 -1.362 1.637
H 3.865 -0.419 2.688
H -0.665 -2.068 0.851
H 2.384 1.852 1.294
H -2.035 -0.071 1.066
C 2.506 1.139 2.119
C -1.250 0.606 2.974
H 4.108 -1.442 0.456
C 1.201 0.386 2.373
H 3.178 -0.151 -0.273
H 4.562 0.750 1.579
C -1.038 0.955 -5.709
H 0.313 1.912 3.605
H -1.514 -2.074 4.495